Computed conformers (isolated molecules, atoms numbered as in the SMILES, hydrogens last, machine-learned potential, ±0.1 kcal/mol):

**O=C(Nc1ccon1)c1cccc(CC(F)(F)F)c1**

| conformer | shape | ΔE (kcal/mol) |
| --- | --- | --- |
| 1 | O1-C2-N3-C4 -1°; C2-N3-C4-C5 -2°; O1-C2-C9-C10 156°; C12-C13-C14-C15 86°; C13-C14-C15-F16 179° | 0.00 |
| 2 | O1-C2-N3-C4 1°; C2-N3-C4-C5 6°; O1-C2-C9-C10 25°; C12-C13-C14-C15 97°; C13-C14-C15-F16 61° | 0.07 |
| 3 | O1-C2-N3-C4 0°; C2-N3-C4-C5 -6°; O1-C2-C9-C10 158°; C12-C13-C14-C15 10°; C13-C14-C15-F16 176° | 1.90 |

**CNc1ccccc1CCC[C@@H]1CCC[C@@H]1Cc1ccccc1S**

| conformer | shape | ΔE (kcal/mol) |
| --- | --- | --- |
| 1 | C1-N2-C3-C4 16°; C7-C8-C9-C10 -97°; C8-C9-C10-C11 -173°; C9-C10-C11-C12 -59°; C10-C11-C12-C13 -60° | 0.00 |
| 2 | C1-N2-C3-C4 -15°; C7-C8-C9-C10 100°; C8-C9-C10-C11 -59°; C9-C10-C11-C12 -65°; C10-C11-C12-C13 -63° | 0.15 |
| 3 | C1-N2-C3-C4 -17°; C7-C8-C9-C10 -100°; C8-C9-C10-C11 -172°; C9-C10-C11-C12 -59°; C10-C11-C12-C13 -60° | 1.18 |
| 4 | C1-N2-C3-C4 -17°; C7-C8-C9-C10 -101°; C8-C9-C10-C11 -179°; C9-C10-C11-C12 -174°; C10-C11-C12-C13 -66° | 1.48 |
| 5 | C1-N2-C3-C4 -15°; C7-C8-C9-C10 -2°; C8-C9-C10-C11 177°; C9-C10-C11-C12 60°; C10-C11-C12-C13 179° | 2.14 |